## Conformers, calculated (gas phase, atoms numbered as in the SMILES, hydrogens last, ±0.004 eV)

### NN[C@]1([C@H](O)[C@@H]2CCCc3cc[nH]c3N2)CC[C@H]2C[C@H]21

| conformer | shape | energy above the lowest (eV) |
| --- | --- | --- |
| 1 | H21-N1-N2-C3 102°; N1-N2-C3-C4 -55°; N2-C3-C4-O5 68°; C3-C4-O5-H25 -25°; C3-C4-C6-C7 -157° | 0.000 |
| 2 | H21-N1-N2-C3 -46°; N1-N2-C3-C4 -85°; N2-C3-C4-O5 63°; C3-C4-O5-H25 -109°; C3-C4-C6-C7 -162° | 0.083 |
| 3 | H21-N1-N2-C3 152°; N1-N2-C3-C4 -64°; N2-C3-C4-O5 79°; C3-C4-O5-H25 -51°; C3-C4-C6-C7 -61°; hydrogen bond N15-H···O5 2.10 Å | 0.147 |
| 4 | H21-N1-N2-C3 158°; N1-N2-C3-C4 -68°; N2-C3-C4-O5 64°; C3-C4-O5-H25 -38°; C3-C4-C6-C7 -175° | 0.170 |
| 5 | H21-N1-N2-C3 -86°; N1-N2-C3-C4 87°; N2-C3-C4-O5 55°; C3-C4-O5-H25 -41°; C3-C4-C6-C7 -65°; hydrogen bond N15-H···O5 2.05 Å | 0.219 |

### C=CN1CC[C@H](CO)CC1=O

| conformer | shape | energy above the lowest (eV) |
| --- | --- | --- |
| 1 | C1-C2-N3-C4 -2°; C5-C6-C7-O8 63°; C6-C7-O8-H22 180° | 0.000 |
| 2 | C1-C2-N3-C4 -1°; C5-C6-C7-O8 61°; C6-C7-O8-H22 72° | 0.013 |
| 3 | C1-C2-N3-C4 -2°; C5-C6-C7-O8 177°; C6-C7-O8-H22 71° | 0.036 |
| 4 | C1-C2-N3-C4 1°; C5-C6-C7-O8 55°; C6-C7-O8-H22 69° | 0.036 |
| 5 | C1-C2-N3-C4 -1°; C5-C6-C7-O8 -67°; C6-C7-O8-H22 -79° | 0.066 |

### CC(=O)/C(C)=C\C1CC1

| conformer | shape | energy above the lowest (eV) |
| --- | --- | --- |
| 1 | C1-C2-C4-C5 -6°; C4-C6-C7-C8 -148° | 0.000 |
| 2 | C1-C2-C4-C5 -173°; C4-C6-C7-C8 -146° | 0.021 |
| 3 | C1-C2-C4-C5 135°; C4-C6-C7-C8 -50° | 0.117 |

### CC[C@H]1COCC[C@H]1S[C@H]1Nc2ncsc2[C@@H]1F

| conformer | shape | energy above the lowest (eV) |
| --- | --- | --- |
| 1 | C1-C2-C3-C4 73°; C7-C8-S9-C10 -87°; C8-S9-C10-N11 -48°; C2 on C3 axial; S9 on C8 equatorial | 0.000 |
| 2 | C1-C2-C3-C4 76°; C7-C8-S9-C10 174°; C8-S9-C10-N11 62°; C2 on C3 axial; S9 on C8 equatorial | 0.007 |
| 3 | C1-C2-C3-C4 71°; C7-C8-S9-C10 -81°; C8-S9-C10-N11 163°; C2 on C3 axial; S9 on C8 equatorial | 0.008 |
| 4 | C1-C2-C3-C4 71°; C7-C8-S9-C10 -84°; C8-S9-C10-N11 163°; C2 on C3 equatorial; S9 on C8 axial | 0.014 |
| 5 | C1-C2-C3-C4 71°; C7-C8-S9-C10 -80°; C8-S9-C10-N11 171°; C2 on C3 axial; S9 on C8 equatorial | 0.047 |